# Bond lengths and angles, calculated (gas phase, atoms numbered as in the SMILES, hydrogens last)

## N[C@H]1CCN(Cc2ccccc2)C1

| bond | length (Å) |
| --- | --- |
| N1-C2 | 1.461 |
| C2-C3 | 1.545 |
| C3-C4 | 1.532 |
| C4-N5 | 1.459 |
| N5-C6 | 1.451 |
| C6-C7 | 1.505 |
| C7:C8 | 1.396 |
| C8:C9 | 1.388 |
| C9:C10 | 1.393 |
| C10:C11 | 1.389 |
| C11:C12 | 1.393 |
| N5-C13 | 1.456 |
| C13-C2 | 1.531 |
| C12:C7 | 1.391 |

| angle | value (degrees) |
| --- | --- |
| N1-C2-C3 | 109.7 |
| N1-C2-C13 | 114.4 |
| C3-C2-C13 | 102.7 |
| C2-C3-C4 | 104.9 |
| C3-C4-N5 | 103.7 |
| C4-N5-C6 | 112.8 |
| C4-N5-C13 | 103.2 |
| C6-N5-C13 | 113.9 |
| N5-C6-C7 | 111.9 |
| C6-C7-C8 | 119.9 |
| C6-C7-C12 | 121.1 |
| C8-C7-C12 | 118.9 |
| C7-C8-C9 | 120.5 |
| C8-C9-C10 | 120.1 |

## COP(=O)(Cc1ccccc1)OC

| bond | length (Å) |
| --- | --- |
| C1-O2 | 1.437 |
| O2-P3 | 1.586 |
| P3=O4 | 1.464 |
| P3-C5 | 1.796 |
| C5-C6 | 1.506 |
| C6:C7 | 1.394 |
| C7:C8 | 1.391 |
| C8:C9 | 1.390 |
| C9:C10 | 1.391 |
| C10:C11 | 1.390 |
| P3-O12 | 1.577 |
| O12-C13 | 1.434 |
| C11:C6 | 1.396 |

| angle | value (degrees) |
| --- | --- |
| C1-O2-P3 | 119.8 |
| O2-P3-O4 | 113.8 |
| O2-P3-C5 | 106.3 |
| O2-P3-O12 | 102.2 |
| O4-P3-C5 | 115.2 |
| O4-P3-O12 | 116.6 |
| C5-P3-O12 | 101.1 |
| P3-C5-C6 | 110.6 |
| C5-C6-C7 | 120.3 |
| C5-C6-C11 | 120.6 |
| C7-C6-C11 | 119.1 |
| C6-C7-C8 | 120.6 |
| C7-C8-C9 | 120.0 |
| C8-C9-C10 | 119.7 |

## CCCC(=O)N(C)Cc1ccncc1

| bond | length (Å) |
| --- | --- |
| C1-C2 | 1.522 |
| C2-C3 | 1.522 |
| C3-C4 | 1.520 |
| C4=O5 | 1.223 |
| C4-N6 | 1.363 |
| N6-C7 | 1.448 |
| N6-C8 | 1.454 |
| C8-C9 | 1.506 |
| C9:C10 | 1.389 |
| C10:C11 | 1.392 |
| C11:N12 | 1.332 |
| N12:C13 | 1.339 |
| C13:C14 | 1.387 |
| C14:C9 | 1.394 |

| angle | value (degrees) |
| --- | --- |
| C1-C2-C3 | 112.5 |
| C2-C3-C4 | 112.2 |
| C3-C4-O5 | 121.5 |
| C3-C4-N6 | 117.1 |
| O5-C4-N6 | 121.4 |
| C4-N6-C7 | 125.0 |
| C4-N6-C8 | 118.8 |
| C7-N6-C8 | 116.2 |
| N6-C8-C9 | 112.2 |
| C8-C9-C10 | 121.9 |
| C8-C9-C14 | 120.4 |
| C10-C9-C14 | 117.6 |
| C9-C10-C11 | 119.2 |
| C10-C11-N12 | 123.7 |

## CN1CCC[C@]2(CO)CCN[C@H]2[C@]2(Br)[C@H](Br)CC[C@@]12C#N

| bond | length (Å) |
| --- | --- |
| C1-N2 | 1.457 |
| N2-C3 | 1.465 |
| C3-C4 | 1.518 |
| C4-C5 | 1.531 |
| C5-C6 | 1.545 |
| C6-C7 | 1.525 |
| C7-O8 | 1.427 |
| C6-C9 | 1.551 |
| C9-C10 | 1.542 |
| C10-N11 | 1.469 |
| N11-C12 | 1.461 |
| C12-C13 | 1.520 |
| C13-Br14 | 1.988 |
| C13-C15 | 1.551 |
| C15-Br16 | 1.961 |
| C15-C17 | 1.544 |
| C17-C18 | 1.533 |
| C18-C19 | 1.548 |
| C19-C20 | 1.483 |
| C20#N21 | 1.157 |
| C19-N2 | 1.461 |
| C12-C6 | 1.562 |
| C19-C13 | 1.563 |

| angle | value (degrees) |
| --- | --- |
| C1-N2-C3 | 112.1 |
| C1-N2-C19 | 116.6 |
| C3-N2-C19 | 118.4 |
| N2-C3-C4 | 113.9 |
| C3-C4-C5 | 116.7 |
| C4-C5-C6 | 120.0 |
| C5-C6-C7 | 108.9 |
| C5-C6-C9 | 107.6 |
| C5-C6-C12 | 116.3 |
| C7-C6-C9 | 109.2 |
| C7-C6-C12 | 115.9 |
| C9-C6-C12 | 97.9 |
| C6-C7-O8 | 110.4 |
| C6-C9-C10 | 106.7 |

## FC(F)(F)CC[C@H](Br)[C@H]1CO1

| bond | length (Å) |
| --- | --- |
| F1-C2 | 1.340 |
| C2-F3 | 1.340 |
| C2-F4 | 1.338 |
| C2-C5 | 1.502 |
| C5-C6 | 1.520 |
| C6-C7 | 1.516 |
| C7-Br8 | 1.957 |
| C7-C9 | 1.498 |
| C9-C10 | 1.456 |
| C10-O11 | 1.435 |
| O11-C9 | 1.428 |

| angle | value (degrees) |
| --- | --- |
| F1-C2-F3 | 107.0 |
| F1-C2-F4 | 107.2 |
| F1-C2-C5 | 112.0 |
| F3-C2-F4 | 107.2 |
| F3-C2-C5 | 111.9 |
| F4-C2-C5 | 111.3 |
| C2-C5-C6 | 112.1 |
| C5-C6-C7 | 113.1 |
| C6-C7-Br8 | 111.0 |
| C6-C7-C9 | 111.8 |
| Br8-C7-C9 | 107.5 |
| C7-C9-C10 | 120.9 |
| C7-C9-O11 | 113.6 |
| C10-C9-O11 | 59.7 |